Calculated isomers (gas phase, 298.15 K):

**C4H7NO2 (±0.17 kcal/mol)**

{"isomer": "C/N=C(\\C)C(=O)O", "delta_h_relative_to_the_lowest_isomer_listed_kcal_per_mol": 0.0}
{"isomer": "C/N=C(/C)C(=O)O", "delta_h_relative_to_the_lowest_isomer_listed_kcal_per_mol": 5.4}

**C19H20N2S (±0.9 kcal/mol)**

{"isomer": "Cc1ccc2ccc(NC[C@@H]3CCc4cnsc4C3)cc2c1", "delta_h_relative_to_the_lowest_isomer_listed_kcal_per_mol": 0.0}
{"isomer": "CC(C)(C)c1ccc(SCc2ccc3ncncc3c2)cc1", "delta_h_relative_to_the_lowest_isomer_listed_kcal_per_mol": 1.8}
{"isomer": "CSc1ccc([C@@H](C)c2ncc(Cc3ccccc3)[nH]2)cc1", "delta_h_relative_to_the_lowest_isomer_listed_kcal_per_mol": 3.1}

**C12H11NO3 (±0.3 kcal/mol)**

{"isomer": "N#CCCOC(=O)/C=C/Oc1ccccc1", "delta_h_relative_to_the_lowest_isomer_listed_kcal_per_mol": 0.0}
{"isomer": "N#CCCOC(=O)/C=C\\Oc1ccccc1", "delta_h_relative_to_the_lowest_isomer_listed_kcal_per_mol": 2.9}